**Computed reaction thermochemistry (gas phase, 298.15 K, from a machine-learned potential, ±0.8 kcal/mol)**

reaction	type	ΔH (kcal/mol)	ΔG (kcal/mol)
CN(C)c1cnccc1C(C)(C)C + O[N+](=O)[O-] ⇌ CN(C)c1c(C(C)(C)C)ccnc1[N+](=O)[O-] + O	nitration of the aromatic ring with nitric acid	-25.5	-24.2
CN(C)c1cnccc1C(C)(C)C + ClCl ⇌ CN(CCl)c1cnccc1C(C)(C)C + Cl	chlorination of a saturated carbon	-32.9	-32.3
CN(C)c1cnccc1C(C)(C)C + O[N+](=O)[O-] ⇌ CN(C)c1cnc([N+](=O)[O-])cc1C(C)(C)C + O	nitration of the aromatic ring with nitric acid	-29.7	-28.4
CN(C)c1cnccc1C(C)(C)C + C ⇌ CC(C)C + Cc1ccncc1N(C)C	exchange of groups with methane	-0.2	-2.6
CN(C)c1cnccc1C(C)(C)C + ClCl ⇌ CN(C)c1cnccc1C(C)(C)CCl + Cl	chlorination of a saturated carbon	-29.7	-29.0
CN(C)c1cnccc1C(C)(C)C + ClCl ⇌ CN(C)c1cncc(Cl)c1C(C)(C)C + Cl	chlorination of the aromatic ring	-19.7	-19.0
CN(C)c1cnccc1C(C)(C)C + ClCl ⇌ CN(C)c1cnc(Cl)cc1C(C)(C)C + Cl	chlorination of the aromatic ring	-31.1	-30.6
CN(C)c1cnccc1C(C)(C)C + C ⇌ CC + CC(C)c1ccncc1N(C)C	exchange of groups with methane	1.4	-0.3
CN(C)c1cnccc1C(F)(F)F + ClCl ⇌ CN(C)c1cnc(Cl)cc1C(F)(F)F + Cl	chlorination of the aromatic ring	-29.8	-29.3
CN(C)c1cnccc1C(F)(F)F + O[N+](=O)[O-] ⇌ CN(C)c1cncc([N+](=O)[O-])c1C(F)(F)F + O	nitration of the aromatic ring with nitric acid	-19.9	-18.2
CN(C)c1cnccc1C(F)(F)F + ClCl ⇌ CN(CCl)c1cnccc1C(F)(F)F + Cl	chlorination of a saturated carbon	-33.7	-33.1
CN(C)c1cnccc1C(F)(F)F + O[N+](=O)[O-] ⇌ CN(C)c1cnc([N+](=O)[O-])cc1C(F)(F)F + O	nitration of the aromatic ring with nitric acid	-28.0	-26.5
CN(C)c1cnccc1C(F)(F)F + C ⇌ Cc1ccncc1N(C)C + FC(F)F	exchange of groups with methane	0.8	-0.8
CN(C)c1cnccc1C(F)(F)F + ClCl ⇌ CN(C)c1c(C(F)(F)F)ccnc1Cl + Cl	chlorination of the aromatic ring	-29.1	-28.8
CN(C)c1cnccc1C(N)=O + O ⇌ CN(C)c1cnccc1C(=O)O + N	hydrolysis of the C(=O)-N bond	1.5	1.5
CN(C)c1cnccc1C(N)=O + ClCl ⇌ CN(C)c1c(C(N)=O)ccnc1Cl + Cl	chlorination of the aromatic ring	-28.1	-28.2
CN(C)c1cnccc1C(N)=O + ClCl ⇌ CN(CCl)c1cnccc1C(N)=O + Cl	chlorination of a saturated carbon	-31.6	-31.2
CN(C)c1cnccc1C(N)=O + ClCl ⇌ CN(C)c1cncc(Cl)c1C(N)=O + Cl	chlorination of the aromatic ring	-24.2	-24.1
CN(C)c1cnccc1C(N)=O + C ⇌ Cc1ccncc1N(C)C + NC=O	exchange of groups with methane	8.4	5.5
CN(C)c1cnccc1C(N)=O + O[N+](=O)[O-] ⇌ CN(C)c1cncc([N+](=O)[O-])c1C(N)=O + O	nitration of the aromatic ring with nitric acid	-21.9	-20.8
CN(C)c1cnccc1C(N)=O + O[N+](=O)[O-] ⇌ CN(C)c1cnc([N+](=O)[O-])cc1C(N)=O + O	nitration of the aromatic ring with nitric acid	-28.2	-26.9
CN(C)c1cnccc1C1CC1 + O[N+](=O)[O-] ⇌ CN(C)c1c(C2CC2)ccnc1[N+](=O)[O-] + O	nitration of the aromatic ring with nitric acid	-24.8	-23.8
CN(C)c1cnccc1C1CC1 + O[N+](=O)[O-] ⇌ CN(C)c1cnc([N+](=O)[O-])cc1C1CC1 + O	nitration of the aromatic ring with nitric acid	-30.6	-29.2
CN(C)c1cnccc1C1CC1 + [H][H] ⇌ CC(C)c1ccncc1N(C)C	opening of the three-membered ring with hydrogen	-35.7	-27.9
CN(C)c1cnccc1C1CC1 + ClCl ⇌ CN(C)c1cnccc1C1(Cl)CC1 + Cl	chlorination of a saturated carbon	-27.5	-26.7
CN(C)c1cnccc1C1CC1 + ClCl ⇌ CN(CCl)c1cnccc1C1CC1 + Cl	chlorination of a saturated carbon	-33.4	-33.0
CN(C)c1cnccc1C1CC1 + ClCl ⇌ CN(C)c1cnc(Cl)cc1C1CC1 + Cl	chlorination of the aromatic ring	-31.2	-30.7
CN(C)c1cnccc1C1CC1 + [H][H] ⇌ CCCc1ccncc1N(C)C	opening of the three-membered ring with hydrogen	-35.0	-27.7
CN(C)c1cnccc1C1CC1 + ClCl ⇌ CN(C)c1c(C2CC2)ccnc1Cl + Cl	chlorination of the aromatic ring	-28.5	-28.6
CN(C)c1cnccc1C=O + ClCl ⇌ CN(C)c1c(C=O)ccnc1Cl + Cl	chlorination of the aromatic ring	-27.7	-27.8
CN(C)c1cnccc1C=O + [H][H] ⇌ CN(C)c1cnccc1CO	hydrogenation of the C=O bond	-17.9	-8.7
CN(C)c1cnccc1C=O + ClCl ⇌ CN(CCl)c1cnccc1C=O + Cl	chlorination of a saturated carbon	-32.3	-31.8
CN(C)c1cnccc1C=O + OO ⇌ CN(C)c1cnccc1C(=O)O + O	oxidation of the C(=O)-H group with hydrogen peroxide	-88.8	-86.9
CN(C)c1cnccc1C=O + CO ⇌ COC(O)c1ccncc1N(C)C	addition of methanol to the carbonyl group	-12.6	0.6
CN(C)c1cnccc1C=O + O[N+](=O)[O-] ⇌ CN(C)c1c(C=O)ccnc1[N+](=O)[O-] + O	nitration of the aromatic ring with nitric acid	-24.8	-23.6
CN(C)c1cnccc1C=O + O ⇌ CN(C)c1cnccc1C(O)O	hydration of the carbonyl group	-7.5	4.4
CN(C)c1cnccc1C=O + ClCl ⇌ CN(C)c1cnc(Cl)cc1C=O + Cl	chlorination of the aromatic ring	-30.0	-29.5
CN(C)c1cnccc1CO + ClCl ⇌ CN(C)c1c(CO)ccnc1Cl + Cl	chlorination of the aromatic ring	-28.6	-28.6
CN(C)c1cnccc1CO + C ⇌ CO + Cc1ccncc1N(C)C	exchange of groups with methane	5.7	3.3
CN(C)c1cnccc1CO + O[N+](=O)[O-] ⇌ CN(C)c1cnc([N+](=O)[O-])cc1CO + O	nitration of the aromatic ring with nitric acid	-29.0	-27.6
CN(C)c1cnccc1CO + ClCl ⇌ CN(C)c1cnccc1C(O)Cl + Cl	chlorination of a saturated carbon	-34.5	-33.9
CN(C)c1cnccc1CO + ClCl ⇌ CN(CCl)c1cnccc1CO + Cl	chlorination of a saturated carbon	-32.0	-31.8
CN(C)c1cnccc1CO + ClCl ⇌ CN(C)c1cnc(Cl)cc1CO + Cl	chlorination of the aromatic ring	-30.7	-30.2
CN(C)c1cnccc1CO + O[N+](=O)[O-] ⇌ CN(C)c1c(CO)ccnc1[N+](=O)[O-] + O	nitration of the aromatic ring with nitric acid	-25.8	-24.5
CN(C)c1cnccc1CO ⇌ CN(C)c1cnccc1C=O + [H][H]	loss of hydrogen from the alcohol	17.9	8.7
CN(C)c1cnccc1Cc1ccccc1 + ClCl ⇌ CN(C)c1cnccc1Cc1ccc(Cl)cc1 + Cl	chlorination of the aromatic ring	-29.4	-28.6
CN(C)c1cnccc1Cc1ccccc1 + O[N+](=O)[O-] ⇌ CN(C)c1cnccc1Cc1ccc([N+](=O)[O-])cc1 + O	nitration of the aromatic ring with nitric acid	-30.7	-29.0
CN(C)c1cnccc1Cc1ccccc1 + ClCl ⇌ CN(C)c1cnccc1C(Cl)c1ccccc1 + Cl	chlorination of a saturated carbon	-28.0	-27.4
CN(C)c1cnccc1Cc1ccccc1 + ClCl ⇌ CN(CCl)c1cnccc1Cc1ccccc1 + Cl	chlorination of a saturated carbon	-34.0	-33.4
CN(C)c1cnccc1Cc1ccccc1 + C ⇌ Cc1ccccc1 + Cc1ccncc1N(C)C	exchange of groups with methane	2.5	-0.7
CN(C)c1cnccc1Cc1ccccc1 + ClCl ⇌ CN(C)c1cnccc1Cc1cccc(Cl)c1 + Cl	chlorination of the aromatic ring	-29.5	-28.8
CN(C)c1cnccc1Cc1ccccc1 + O[N+](=O)[O-] ⇌ CN(C)c1cnc([N+](=O)[O-])cc1Cc1ccccc1 + O	nitration of the aromatic ring with nitric acid	-30.2	-28.7
CN(C)c1cnccc1Cl + O[N+](=O)[O-] ⇌ CN(C)c1cncc([N+](=O)[O-])c1Cl + O	nitration of the aromatic ring with nitric acid	-22.1	-20.9
CN(C)c1cnccc1Cl + ClCl ⇌ CN(CCl)c1cnccc1Cl + Cl	chlorination of a saturated carbon	-33.2	-32.7
CN(C)c1cnccc1Cl + ClCl ⇌ CN(C)c1c(Cl)ccnc1Cl + Cl	chlorination of the aromatic ring	-27.0	-27.2
CN(C)c1cnccc1Cl + ClCl ⇌ CN(C)c1cncc(Cl)c1Cl + Cl	chlorination of the aromatic ring	-26.7	-26.2
CN(C)c1cnccc1Cl + O[N+](=O)[O-] ⇌ CN(C)c1cnc([N+](=O)[O-])cc1Cl + O	nitration of the aromatic ring with nitric acid	-28.6	-27.3